# Bond lengths and angles (calculated, isolated molecules, atoms numbered as in the SMILES, hydrogens last)

## Nc1cc(S)ccn1

bond   length (Å)
N1-C2  1.379
C2:C3  1.401
C3:C4  1.384
C4-S5  1.757
C4:C6  1.398
C6:C7  1.383
C7:N8  1.337
N8:C2  1.333

angle     value (degrees)
N1-C2-C3  120.6
N1-C2-N8  116.1
C3-C2-N8  123.3
C2-C3-C4  118.5
C3-C4-S5  118.2
C3-C4-C6  118.9
S5-C4-C6  122.9
C4-C6-C7  117.7
C6-C7-N8  124.6
C7-N8-C2  117.0

## Nc1cc([N+](=O)[O-])ccn1

bond    length (Å)
N1-C2   1.372
C2:C3   1.405
C3:C4   1.374
C4-N5   1.474
N5=O6   1.220
N5-O7   1.221
C4:C8   1.387
C8:C9   1.385
C9:N10  1.336
N10:C2  1.333

angle      value (degrees)
N1-C2-C3   120.6
N1-C2-N10  116.5
C3-C2-N10  122.8
C2-C3-C4   116.7
C3-C4-N5   118.6
C3-C4-C8   122.2
N5-C4-C8   119.2
C4-N5-O6   117.3
C4-N5-O7   117.6
O6-N5-O7   125.1
C4-C8-C9   115.8
C8-C9-N10  124.4
C9-N10-C2  118.1

## Nc1ccnc(C2CC2)c1

bond    length (Å)
N1-C2   1.383
C2:C3   1.396
C3:C4   1.384
C4:N5   1.334
N5:C6   1.340
C6-C7   1.480
C7-C8   1.509
C8-C9   1.493
C6:C10  1.391
C10:C2  1.394
C9-C7   1.509

angle      value (degrees)
N1-C2-C3   121.2
N1-C2-C10  121.2
C3-C2-C10  117.5
C2-C3-C4   118.4
C3-C4-N5   124.7
C4-N5-C6   116.8
N5-C6-C7   117.0
N5-C6-C10  122.9
C7-C6-C10  120.0
C6-C7-C8   118.8
C6-C7-C9   118.8
C8-C7-C9   59.3
C7-C8-C9   60.3
C8-C9-C7   60.4